Isomers of C9H6FNO2 (calculated, gas phase, 298.15 K, ±0.6 kcal/mol)

isomer: relative enthalpy (kcal/mol)
O=C(O)c1ccc2c(F)c[nH]c2c1: 7.5
NC(=O)c1cc2ccc(F)cc2o1: 12.4
NC(=O)c1ccc2cc(F)oc2c1: 15.5
O=C(O)c1c[nH]c2cc(F)ccc12: 0.0